## Computed enthalpies of isomers of C14H9F2N3O2 (isolated molecules, 298.15 K, machine-learned potential, ±1.3 kJ/mol)

isomer: enthalpy above the lowest of these (kJ/mol)
OC(F)(F)/C(=N\c1ccco1)c1nccc2cnccc12: 13.8
OC(F)(F)/C(=N/c1ccco1)c1nccc2cnccc12: 0.0